**Tautomers, computed (gas phase, 298.15 K, ±0.02 eV)**

tautomer A	tautomer B	ΔH (A to B) (eV)	ΔG (A to B) (eV)	B at equilibrium (%)
N=CNOC(O)=CC(N)=O	NC=NOC(=O)CC(N)=O	-0.923	-0.934	>99
NC=NOC(=O)C=C(N)O	NC=NOC(=O)CC(N)=O	-0.284	-0.316	>99
N=CNOC(=O)CC(=N)O	NC=NOC(=O)CC(N)=O	-0.997	-1.011	>99
N=CNOC(=O)C=C(N)O	NC=NOC(=O)CC(N)=O	-0.753	-0.789	>99